Calculated conformers (gas phase, atoms numbered as in the SMILES, hydrogens last, ±0.4 kJ/mol):

O=C(C[C@H]1CO1)OO:

conformer	shape	energy above the lowest (kJ/mol)
1	O1-C2-C3-C4 -41°; C2-C3-C4-C5 -147°; O1-C2-O7-O8 -1°; C2-O7-O8-H14 2°; hydrogen bond O8-H···O1 1.85 Å	0.00
2	O1-C2-C3-C4 -5°; C2-C3-C4-C5 94°; O1-C2-O7-O8 -1°; C2-O7-O8-H14 1°; hydrogen bond O8-H···O1 1.85 Å	1.29
3	O1-C2-C3-C4 66°; C2-C3-C4-C5 -34°; O1-C2-O7-O8 0°; C2-O7-O8-H14 -1°; hydrogen bond O8-H···O1 1.85 Å	1.30
4	O1-C2-C3-C4 137°; C2-C3-C4-C5 95°; O1-C2-O7-O8 0°; C2-O7-O8-H14 0°; hydrogen bond O8-H···O1 1.84 Å	3.61
5	O1-C2-C3-C4 145°; C2-C3-C4-C5 -145°; O1-C2-O7-O8 0°; C2-O7-O8-H14 -1°; hydrogen bond O8-H···O1 1.84 Å	3.64

14
O=C(C[C@H]1CO1)OO conformer 1, 0.00 kJ/mol
O 1.3659 -1.5845 0.3170
C 0.5857 -0.8544 0.8760
C -0.6266 -0.2098 0.2670
C -0.3238 0.2778 -1.1206
C -0.9753 1.4744 -1.6436
O 0.3798 1.5155 -1.1863
O 0.7002 -0.5312 2.1744
O 1.8332 -1.1937 2.7601
H -1.4102 -0.9694 0.2338
H -0.9676 0.6098 0.8956
H 0.0327 -0.4721 -1.8158
H -1.0997 1.5895 -2.7118
H -1.6821 2.0067 -1.0195
H 2.1878 -1.6585 1.9738

14
O=C(C[C@H]1CO1)OO conformer 2, 1.29 kJ/mol
O -1.0784 0.0379 -1.4253
C -1.1122 0.4446 -0.2900
C -0.1704 0.0868 0.8234
C 0.8046 -0.9697 0.3914
C 2.1166 -0.6084 -0.1300
O 1.9625 -1.0842 1.2132
O -2.0430 1.3166 0.1350
O -2.9271 1.6735 -0.9416
H 0.3658 0.9848 1.1308
H -0.7529 -0.2458 1.6828
H 0.3760 -1.9159 0.0850
H 2.3797 0.4386 -0.2134
H 2.6295 -1.2856 -0.7989
H -2.5506 1.1268 -1.6624

14
O=C(C[C@H]1CO1)OO conformer 3, 1.30 kJ/mol
O 1.3357 -0.7174 0.9043
C 0.9164 0.3554 0.5427
C 0.3407 0.6955 -0.8006
C -0.9538 -0.0336 -1.0670
C -1.2390 -1.3823 -0.5870
O -1.8084 -0.2284 0.0537
O 0.9260 1.4359 1.3385
O 1.4833 1.1129 2.6215
H 0.1718 1.7695 -0.8511
H 1.0775 0.4250 -1.5574
H -1.4661 0.3025 -1.9617
H -1.9499 -1.9882 -1.1326
H -0.4969 -1.9044 -0.0007
H 1.6625 0.1576 2.4974

14
O=C(C[C@H]1CO1)OO conformer 4, 3.61 kJ/mol
O 1.8685 1.7596 0.2111
C 0.8896 1.0565 0.2321
C 0.2789 0.3258 -0.9310
C -0.1321 -1.0837 -0.6016
C -1.4976 -1.4016 -0.2028
O -1.0335 -1.6755 -1.5310
O 0.1820 0.8462 1.3587
O 0.7586 1.5727 2.4565
H 1.0114 0.3393 -1.7349
H -0.5982 0.8836 -1.2612
H 0.6637 -1.7430 -0.2736
H -1.6850 -2.2766 0.4043
H -2.2224 -0.6011 -0.1283
H 1.5161 1.9979 2.0017

CC(=O)NCC(=O)O:

conformer	shape	energy above the lowest (kJ/mol)
1	C1-C2-N4-C5 179°; C2-N4-C5-C6 -179°; N4-C5-C6-O7 0°; C5-C6-O8-H15 -180°	0.00
2	C1-C2-N4-C5 174°; C2-N4-C5-C6 77°; N4-C5-C6-O7 121°; C5-C6-O8-H15 1°; hydrogen bond O8-H···O3 1.76 Å	2.31
3	C1-C2-N4-C5 -167°; C2-N4-C5-C6 88°; N4-C5-C6-O7 6°; C5-C6-O8-H15 -180°	3.78
4	C1-C2-N4-C5 -171°; C2-N4-C5-C6 78°; N4-C5-C6-O7 -176°; C5-C6-O8-H15 -179°	9.97

15
CC(=O)NCC(=O)O conformer 1, 0.00 kJ/mol
C -1.2026 -1.9689 -1.3293
C 0.0110 -1.3209 -0.7139
O 1.1154 -1.8366 -0.7400
N -0.1955 -0.1188 -0.1216
C 0.8908 0.5783 0.5059
C 0.3761 1.8633 1.0894
O -0.7675 2.2356 1.0378
O 1.3546 2.5582 1.6864
H -1.0058 -2.1381 -2.3851
H -2.1054 -1.3725 -1.2207
H -1.3512 -2.9381 -0.8592
H -1.1034 0.3110 -0.0861
H 1.6891 0.8024 -0.2031
H 1.3446 -0.0157 1.3008
H 0.9499 3.3608 2.0388

15
CC(=O)NCC(=O)O conformer 2, 2.31 kJ/mol
C -1.6351 0.6443 1.6026
C -0.9048 0.0284 0.4441
O -1.4892 -0.3219 -0.5789
N 0.4285 -0.1290 0.5751
C 1.2201 -0.8206 -0.4270
C 1.5011 0.0189 -1.6707
O 2.6162 0.2807 -2.0298
O 0.4203 0.4227 -2.3388
H -0.9755 0.9276 2.4187
H -2.3667 -0.0749 1.9634
H -2.1747 1.5186 1.2482
H 0.8863 0.2232 1.3949
H 2.1737 -1.0949 0.0096
H 0.6845 -1.7219 -0.7281
H -0.3849 0.0987 -1.8833

15
CC(=O)NCC(=O)O conformer 3, 3.78 kJ/mol
C 2.1416 1.0249 -0.8758
C 1.3055 0.0512 -0.0881
O 1.6371 -0.3632 1.0052
N 0.1440 -0.3492 -0.6964
C -0.8415 -1.0514 0.0727
C -1.8025 -0.1131 0.7685
O -1.8372 1.0788 0.6269
O -2.6474 -0.7945 1.5617
H 2.0225 2.0117 -0.4314
H 3.1857 0.7394 -0.7904
H 1.8571 1.0726 -1.9245
H -0.1809 0.2093 -1.4656
H -0.3312 -1.6454 0.8273
H -1.4188 -1.7274 -0.5567
H -3.2343 -0.1436 1.9666

15
CC(=O)NCC(=O)O conformer 4, 9.97 kJ/mol
C -1.8101 1.2261 1.0083
C -0.4243 0.6484 0.8899
O 0.1643 0.1569 1.8332
N 0.1434 0.7191 -0.3515
C 1.3789 0.0314 -0.6020
C 1.2700 -1.4651 -0.8188
O 2.2244 -2.1780 -0.9681
O 0.0012 -1.9093 -0.8490
H -2.5069 0.4086 1.1835
H -2.1193 1.7753 0.1219
H -1.8404 1.8830 1.8731
H -0.4470 0.9507 -1.1287
H 2.0369 0.1678 0.2528
H 1.8720 0.4511 -1.4764
H 0.0568 -2.8661 -0.9683

CN(/C=C/C1CC1)Cc1ccc(Cl)cc1:

conformer	shape	energy above the lowest (kJ/mol)
1	C1-N2-C3-C4 -8°; C3-C4-C5-C6 -33°; C1-N2-C8-C9 67°; N2-C8-C9-C10 43°	0.00
2	C1-N2-C3-C4 -6°; C3-C4-C5-C6 -104°; C1-N2-C8-C9 -58°; N2-C8-C9-C10 -60°	0.51
3	C1-N2-C3-C4 6°; C3-C4-C5-C6 -28°; C1-N2-C8-C9 61°; N2-C8-C9-C10 72°	0.97
4	C1-N2-C3-C4 6°; C3-C4-C5-C6 -100°; C1-N2-C8-C9 58°; N2-C8-C9-C10 -130°	1.38
5	C1-N2-C3-C4 145°; C3-C4-C5-C6 -98°; C1-N2-C8-C9 151°; N2-C8-C9-C10 -31°	3.57

CN(/C=C\C1CC1)Cc1ccc(Cl)cc1:

conformer	shape	energy above the lowest (kJ/mol)
1	C1-N2-C3-C4 168°; C3-C4-C5-C6 -166°; C1-N2-C8-C9 -75°; N2-C8-C9-C10 152°	0.00
2	C1-N2-C3-C4 -166°; C3-C4-C5-C6 -121°; C1-N2-C8-C9 -63°; N2-C8-C9-C10 -84°	2.64
3	C1-N2-C3-C4 179°; C3-C4-C5-C6 117°; C1-N2-C8-C9 70°; N2-C8-C9-C10 34°	3.26
4	C1-N2-C3-C4 -4°; C3-C4-C5-C6 -131°; C1-N2-C8-C9 65°; N2-C8-C9-C10 -120°	5.09
5	C1-N2-C3-C4 16°; C3-C4-C5-C6 157°; C1-N2-C8-C9 -69°; N2-C8-C9-C10 130°	6.00